**Geometry, calculated (gas phase, Å, at the energy minimum)**

44
C18H26
C 0.077 2.257 -2.354
H 1.866 2.671 -0.493
C -1.499 0.473 -1.613
H -4.694 1.335 -0.833
C 1.284 -1.125 0.427
H -0.064 -0.886 4.152
H 0.561 0.219 -1.955
C 0.340 1.196 -0.043
H -0.661 0.882 2.492
H 1.075 0.671 2.615
C 0.195 -0.095 0.781
C -0.038 -1.103 3.083
H -0.449 3.096 -1.894
H 3.817 1.169 -0.183
C -3.072 -1.236 -2.316
H -3.258 -2.192 -2.786
H 1.143 -1.412 -0.621
C 0.154 0.183 2.285
H 0.184 -2.883 0.980
H -0.352 1.936 0.378
H -5.144 -0.856 -1.895
C 2.822 0.737 -0.305
C 1.760 1.757 0.091
H 2.722 0.482 -1.364
C -3.876 0.743 -1.220
H 3.421 -1.275 0.226
H 1.123 2.535 -2.467
H -1.005 -1.544 2.823
C -0.081 0.986 -1.515
H -0.770 -0.549 0.528
C -1.769 -0.757 -2.212
C 1.067 -2.104 2.767
H -2.393 2.179 -0.656
H -0.340 2.106 -3.349
C 1.118 -2.391 1.270
C 2.687 -0.528 0.538
H 1.926 2.046 1.132
H 2.914 -0.284 1.579
H -0.948 -1.346 -2.600
H 2.026 -1.702 3.104
H 0.908 -3.033 3.317
H 1.928 -3.089 1.043
C -4.131 -0.488 -1.817
C -2.574 1.218 -1.121

Structure: C[C@H](c1ccccc1)[C@@H]1CCC[C@H]2CCCC[C@H]21

50
C20H30
H 1.644 1.941 1.949
H 3.496 0.172 2.312
C 1.299 2.796 0.002
H -0.041 -2.178 3.412
H -0.463 1.267 -3.507
H -3.172 2.341 -2.608
C 1.566 -0.706 1.791
C 1.025 -2.099 1.557
H 0.490 3.349 0.481
H 0.936 3.270 -2.049
H -1.231 2.672 -0.926
H -2.979 0.912 -0.459
C 1.769 1.647 0.903
C -0.624 1.941 -1.476
C -2.550 1.588 -3.102
H -2.825 1.594 -4.159
H -0.902 2.959 -3.354
C 0.833 -4.085 0.181
H 2.842 1.523 0.753
C 1.335 -2.807 0.394
H -0.748 -0.722 0.766
H -0.376 -5.679 0.967
C -0.894 0.552 -0.881
H 1.150 -0.353 2.740
C 3.089 -0.768 1.944
C 0.833 2.400 -1.397
H -2.172 0.992 1.639
H 1.970 -2.356 -0.358
H 2.125 3.505 -0.086
C 0.209 -2.714 2.505
H -0.712 0.954 2.609
C 1.116 0.278 0.686
H 1.082 -4.615 -0.728
H 1.500 -0.124 -0.259
H -0.951 2.241 1.435
C -1.085 1.966 -2.937
C -1.099 1.178 1.614
H -0.928 -4.451 3.047
H -0.335 -0.163 -1.502
C -0.294 -3.995 2.299
H 1.487 1.628 -1.818
H 3.564 -0.992 0.987
C -2.377 0.199 -1.030
H -3.891 -0.017 -2.555
H -2.288 -0.543 -3.043
C -2.829 0.226 -2.483
C 0.015 -4.685 1.133
C -0.421 0.301 0.561
H -2.556 -0.787 -0.595
H 3.365 -1.554 2.645

Structure: C[C@H]1[C@H]2CCCC[C@@H]2CCC[C@H]1[C@H](C)c1ccccc1

50
C20H30
C 2.880 -1.836 -1.201
H 1.558 5.163 -0.029
H 1.345 -0.364 -1.577
H -1.213 -0.070 -0.560
H -1.526 2.107 1.527
H 1.749 -3.786 0.452
C 1.153 -3.480 -0.415
H 0.090 -0.704 3.000
H -3.761 1.594 0.696
C -0.493 2.359 -1.702
H -0.119 1.043 2.903
C -2.157 -0.612 1.285
C -3.016 1.971 -0.001
C 0.435 0.197 2.493
H 1.485 0.335 2.751
C 2.076 -3.078 -1.559
H -0.937 -3.872 0.945
H 1.470 -2.871 -2.446
H -2.829 -2.606 1.649
H 0.476 2.940 -3.523
C -1.585 1.742 0.497
C -1.169 0.248 0.489
H 0.552 -4.344 -0.706
H 3.574 -2.081 -0.390
H 3.486 -1.515 -2.050
C 1.123 4.142 -1.866
C 0.985 4.378 -0.504
H 1.801 4.741 -2.458
C 1.970 -0.703 -0.742
C -0.771 -2.798 1.068
H -3.198 3.036 -0.137
H -2.512 -2.260 -0.036
H 0.011 3.791 1.315
C 1.064 -1.124 0.418
H -3.175 1.481 -0.964
H 2.571 0.157 -0.438
H -0.337 -2.671 2.064
C 0.111 3.604 0.253
C 0.378 3.130 -2.463
C 0.224 -2.337 -0.000
H -0.352 -2.062 -0.894
H 2.742 -3.904 -1.816
H -3.173 -0.274 1.085
C -0.636 2.582 -0.330
C 0.292 0.100 0.973
H -1.063 1.574 -2.181
H 0.820 0.969 0.574
C -2.126 -2.107 0.977
H -1.993 -0.450 2.353
H 1.722 -1.476 1.224

Structure: C[C@H]1[C@@H]2CCCC[C@H]2CCC[C@H]1[C@H](C)c1ccccc1